## Conformers, calculated (gas phase, atoms numbered as in the SMILES, hydrogens last, ±0.1 kcal/mol)

### CC#CC(O)(O)Cc1ccc(C(F)(F)F)cc1

conformer: shape | ΔE (kcal/mol)
1: C3-C4-O5-H21 57°; C3-C4-O6-H22 177°; C3-C4-C7-C8 -174°; C4-C7-C8-C9 -83°; C10-C11-C12-F13 -148° | 0.00
2: C3-C4-O5-H21 176°; C3-C4-O6-H22 -48°; C3-C4-C7-C8 -55°; C4-C7-C8-C9 -81°; C10-C11-C12-F13 -104° | 0.64
3: C3-C4-O5-H21 48°; C3-C4-O6-H22 -176°; C3-C4-C7-C8 55°; C4-C7-C8-C9 -99°; C10-C11-C12-F13 -151° | 0.68
4: C3-C4-O5-H21 24°; C3-C4-O6-H22 -53°; C3-C4-C7-C8 55°; C4-C7-C8-C9 -98°; C10-C11-C12-F13 -155° | 0.96
5: C3-C4-O5-H21 51°; C3-C4-O6-H22 -172°; C3-C4-C7-C8 -56°; C4-C7-C8-C9 -84°; C10-C11-C12-F13 -69° | 1.29

### CC#CC(O)(O)Cc1ccncc1

1: C3-C4-O5-H17 -177°; C3-C4-O6-H18 -57°; C3-C4-C7-C8 174°; C4-C7-C8-C9 -94° | 0.00
2: C3-C4-O5-H17 176°; C3-C4-O6-H18 -48°; C3-C4-C7-C8 -54°; C4-C7-C8-C9 -79° | 0.69
3: C3-C4-O5-H17 -172°; C3-C4-O6-H18 50°; C3-C4-C7-C8 -57°; C4-C7-C8-C9 -84° | 1.27
4: C3-C4-O5-H17 52°; C3-C4-O6-H18 -174°; C3-C4-C7-C8 -57°; C4-C7-C8-C9 -85° | 1.32
5: C3-C4-O5-H17 44°; C3-C4-O6-H18 -40°; C3-C4-C7-C8 -180°; C4-C7-C8-C9 -90° | 2.20

### CC#CCC(O)(O)C(C)(C)C

1: C3-C4-C5-O6 -61°; C4-C5-O6-H17 48°; C4-C5-O7-H18 -47°; C4-C5-C8-C9 -61° | 0.00
2: C3-C4-C5-O6 173°; C4-C5-O6-H17 -177°; C4-C5-O7-H18 53°; C4-C5-C8-C9 75° | 2.59
3: C3-C4-C5-O6 -42°; C4-C5-O6-H17 32°; C4-C5-O7-H18 81°; C4-C5-C8-C9 63° | 2.59
4: C3-C4-C5-O6 56°; C4-C5-O6-H17 177°; C4-C5-O7-H18 -60°; C4-C5-C8-C9 -176° | 3.37

### CC#CCC(O)(O)C(F)F

1: C3-C4-C5-O6 51°; C4-C5-O6-H16 -49°; C4-C5-O7-H17 -179°; C4-C5-C8-F9 168° | 0.00
2: C3-C4-C5-O6 -63°; C4-C5-O6-H16 46°; C4-C5-O7-H17 -46°; C4-C5-C8-F9 59° | 0.94
3: C3-C4-C5-O6 -51°; C4-C5-O6-H16 45°; C4-C5-O7-H17 -173°; C4-C5-C8-F9 -178° | 0.97
4: C3-C4-C5-O6 179°; C4-C5-O6-H16 -175°; C4-C5-O7-H17 -56°; C4-C5-C8-F9 168° | 0.98
5: C3-C4-C5-O6 176°; C4-C5-O6-H16 -164°; C4-C5-O7-H17 179°; C4-C5-C8-F9 176° | 1.96

### CC#CCC(O)(O)C=O

1: C3-C4-C5-O6 -168°; C4-C5-O6-H15 -153°; C4-C5-O7-H16 -125°; C4-C5-C8-O9 128°; hydrogen bond O7-H···O9 2.02 Å | 0.00
2: C3-C4-C5-O6 -55°; C4-C5-O6-H15 51°; C4-C5-O7-H16 142°; C4-C5-C8-O9 -124°; hydrogen bond O7-H···O9 2.12 Å | 0.41
3: C3-C4-C5-O6 -60°; C4-C5-O6-H15 -156°; C4-C5-O7-H16 -126°; C4-C5-C8-O9 123°; hydrogen bond O7-H···O9 2.00 Å | 0.93
4: C3-C4-C5-O6 56°; C4-C5-O6-H15 65°; C4-C5-O7-H16 140°; C4-C5-C8-O9 -122°; hydrogen bond O7-H···O9 2.08 Å | 1.23
5: C3-C4-C5-O6 -63°; C4-C5-O6-H15 46°; C4-C5-O7-H16 -46°; C4-C5-C8-O9 1° | 1.50

### CC#CCC(O)(O)CCl

1: C3-C4-C5-O6 -51°; C4-C5-O6-H15 53°; C4-C5-O7-H16 177°; C4-C5-C8-Cl9 -171° | 0.00
2: C3-C4-C5-O6 173°; C4-C5-O6-H15 -174°; C4-C5-O7-H16 168°; C4-C5-C8-Cl9 178° | 0.66
3: C3-C4-C5-O6 -48°; C4-C5-O6-H15 41°; C4-C5-O7-H16 -160°; C4-C5-C8-Cl9 61° | 0.70
4: C3-C4-C5-O6 -50°; C4-C5-O6-H15 47°; C4-C5-O7-H16 -171°; C4-C5-C8-Cl9 -59° | 0.88
5: C3-C4-C5-O6 -62°; C4-C5-O6-H15 50°; C4-C5-O7-H16 -43°; C4-C5-C8-Cl9 -56° | 0.94